Bond dissociation enthalpy by substituent (computed, gas phase, 298.15 K, from a machine-learned potential, ±0.6 kcal/mol)

substituent,molecule,product,bond dissociation enthalpy (kcal/mol)
amino,Nc1cc2cccc(-c3ccccc3)c2[nH]1,Nc1cc2[c]ccc(-c3ccccc3)c2[nH]1 + [H],113.2
methyl,Cc1cc2cccc(-c3ccccc3)c2[nH]1,Cc1cc2[c]ccc(-c3ccccc3)c2[nH]1 + [H],113.2
hydroxy,Oc1cc2cccc(-c3ccccc3)c2[nH]1,Oc1cc2[c]ccc(-c3ccccc3)c2[nH]1 + [H],113.3
carboxy,O=C(O)c1cc2cccc(-c3ccccc3)c2[nH]1,O=C(O)c1cc2[c]ccc(-c3ccccc3)c2[nH]1 + [H],113.6
nitro,O=[N+]([O-])c1cc2cccc(-c3ccccc3)c2[nH]1,O=[N+]([O-])c1cc2[c]ccc(-c3ccccc3)c2[nH]1 + [H],114.0

substituent,molecule,product,bond dissociation enthalpy (kcal/mol)
vinyl,C=CCOCC1CC1,[CH2]C=C + [O]CC1CC1,69.9
4-methylphenyl,Cc1ccc(COCC2CC2)cc1,[CH2]c1ccc(C)cc1 + [O]CC1CC1,72.6
phenyl,c1ccc(COCC2CC2)cc1,[CH2]c1ccccc1 + [O]CC1CC1,72.7
methoxycarbonyl,COC(=O)COCC1CC1,[CH2]C(=O)OC + [O]CC1CC1,78.8
methoxy,COCOCC1CC1,[CH2]OC + [O]CC1CC1,88.3

substituent,molecule,product,bond dissociation enthalpy (kcal/mol)
amino,CC#CCC(=O)CN,[CH2]C#CC + NC[C]=O,71.1
H,CC#CCC(C)=O,[CH2]C#CC + C[C]=O,71.3
methoxymethyl,CC#CCC(=O)CCOC,[CH2]C#CC + COCC[C]=O,72.0
hydroxymethyl,CC#CCC(=O)CCO,[CH2]C#CC + O=[C]CCO,72.7
dihydroxyboryl,CC#CCC(=O)CB(O)O,[CH2]C#CC + O=[C]CB(O)O,72.9